# Proton affinities (calculated, isolated molecules, 298.15 K, ±2 kJ/mol)

## CCOc1ncns1

| ion formed | atom | proton affinity (kJ/mol) |
| --- | --- | --- |
| CCOc1[nH+]cns1 | N | 887 |
| CCOc1nc[nH+]s1 | N | 879 |
| CC[OH+]c1ncns1 | O | 713 |

## N#CCOCS

| ion formed | atom | proton affinity (kJ/mol) |
| --- | --- | --- |
| [NH+]#CCOCS | N | 770 |
| N#CCOC[SH2+] | S | 766 |
| N#CC[OH+]CS | O | 729 |

## CC(C)CC(O)(O)C(N)=O

| ion formed | atom | proton affinity (kJ/mol) |
| --- | --- | --- |
| CC(C)CC(O)(O)C(N)=[OH+] | O | 879 |

## COC(=O)c1ccc(C(=O)O)[nH]1

| ion formed | atom | proton affinity (kJ/mol) |
| --- | --- | --- |
| COC(=[OH+])c1ccc(C(=O)O)[nH]1 | O | 841 |
| COC(=O)c1ccc(C(O)=[OH+])[nH]1 | O | 833 |
| C[OH+]C(=O)c1ccc(C(=O)O)[nH]1 | O | 747 |